Computed geometry and vibrations of CC(=O)[C@@H]1CCC[C@@H]1O[N+](=O)[O-], C7H11NO4 (gas phase, Å, at the energy minimum)

23
CC(=O)[C@@H]1CCC[C@@H]1O[N+](=O)[O-] C7H11NO4
C 1.633 -2.206 0.439
C 0.155 -1.910 0.485
O -0.676 -2.764 0.285
C -0.244 -0.483 0.824
C -1.735 -0.164 0.656
C -1.804 1.324 0.242
C -0.353 1.833 0.248
C 0.482 0.589 0.011
O 0.350 0.136 -1.362
N 1.122 0.863 -2.282
O 0.923 0.534 -3.416
O 1.880 1.694 -1.845
H 2.143 -1.776 1.301
H 2.060 -1.756 -0.458
H 1.788 -3.280 0.408
H 0.066 -0.319 1.861
H -2.153 -0.810 -0.112
H -2.282 -0.367 1.574
H -2.430 1.911 0.910
H -2.226 1.415 -0.757
H -0.082 2.230 1.228
H -0.155 2.611 -0.486
H 1.537 0.695 0.245

Frequencies (harmonic, cm-1): 26, 54, 59, 76, 118, 128, 162, 198, 256, 328, 387, 420, 507, 565, 604, 636, 687, 736, 774, 806, 842, 880, 896, 911, 936, 955, 997, 1014, 1020, 1041, 1083, 1150, 1177, 1206, 1232, 1255, 1291, 1296, 1313, 1316, 1339, 1351, 1374, 1391, 1397, 1474, 1488, 1491, 1501, 1523, 1700, 1778, 3024, 3044, 3056, 3075, 3087, 3113, 3116, 3126, 3130, 3138, 3164
Zero-point energy: 486 kJ/mol
Entropy at 298.15 K (vibrations below 60 cm^-1 counted as 60): 459.7 J/(mol K)
Rotational constants (GHz): 1.235, 0.780, 0.592